# Conformers, calculated (isolated molecules, atoms numbered as in the SMILES, hydrogens last, machine-learned potential, ±0.1 kcal/mol)

## CS(=O)(=O)CC(=O)Oc1ccccc1

conformer  shape                                                                   energy above the lowest (kcal/mol)
1          C1-S2-C5-C6 -72°; S2-C5-C6-O7 75°; C5-C6-O8-C9 169°; C6-O8-C9-C10 -75°  0.00
2          C1-S2-C5-C6 -72°; S2-C5-C6-O7 73°; C5-C6-O8-C9 173°; C6-O8-C9-C10 96°   0.05
3          C1-S2-C5-C6 83°; S2-C5-C6-O7 112°; C5-C6-O8-C9 170°; C6-O8-C9-C10 117°  1.07
4          C1-S2-C5-C6 -68°; S2-C5-C6-O7 71°; C5-C6-O8-C9 2°; C6-O8-C9-C10 82°     3.32

## Cc1ccc(CC(=O)Oc2ccccc2)cc1

conformer  shape                                                                     energy above the lowest (kcal/mol)
1          C4-C5-C6-C7 96°; C5-C6-C7-O8 95°; C6-C7-O9-C10 171°; C7-O9-C10-C11 120°   0.00
2          C4-C5-C6-C7 99°; C5-C6-C7-O8 98°; C6-C7-O9-C10 173°; C7-O9-C10-C11 128°   0.06
3          C4-C5-C6-C7 -85°; C5-C6-C7-O8 92°; C6-C7-O9-C10 172°; C7-O9-C10-C11 104°  0.09
4          C4-C5-C6-C7 -82°; C5-C6-C7-O8 98°; C6-C7-O9-C10 174°; C7-O9-C10-C11 62°   0.12
5          C4-C5-C6-C7 -76°; C5-C6-C7-O8 93°; C6-C7-O9-C10 173°; C7-O9-C10-C11 94°   0.15

## NC(=O)CC(=O)Oc1ccccc1

conformer  shape                                                                                                                     energy above the lowest (kcal/mol)
1          H14-N1-C2-O3 172°; N1-C2-C4-C5 30°; C2-C4-C5-O6 -35°; C4-C5-O7-C8 177°; C5-O7-C8-C9 111°; hydrogen bond N1-H···O6 2.01 Å  0.00
2          H14-N1-C2-O3 -7°; N1-C2-C4-C5 -35°; C2-C4-C5-O6 34°; C4-C5-O7-C8 -178°; C5-O7-C8-C9 105°; hydrogen bond N1-H···O6 2.01 Å  0.00
3          H14-N1-C2-O3 -7°; N1-C2-C4-C5 -32°; C2-C4-C5-O6 34°; C4-C5-O7-C8 -178°; C5-O7-C8-C9 91°; hydrogen bond N1-H···O6 2.01 Å   0.01
4          H14-N1-C2-O3 -5°; N1-C2-C4-C5 -26°; C2-C4-C5-O6 27°; C4-C5-O7-C8 -177°; C5-O7-C8-C9 87°; hydrogen bond N1-H···O6 1.99 Å   0.03
5          H14-N1-C2-O3 -177°; N1-C2-C4-C5 174°; C2-C4-C5-O6 100°; C4-C5-O7-C8 168°; C5-O7-C8-C9 114°                                2.65

## O=C(CC1CCC1)Oc1ccccc1

conformer  shape                                                                    energy above the lowest (kcal/mol)
1          O1-C2-C3-C4 4°; C2-C3-C4-C5 174°; O1-C2-O8-C9 0°; C2-O8-C9-C10 -68°      0.00
2          O1-C2-C3-C4 118°; C2-C3-C4-C5 -165°; O1-C2-O8-C9 -2°; C2-O8-C9-C10 128°  0.35
3          O1-C2-C3-C4 80°; C2-C3-C4-C5 -57°; O1-C2-O8-C9 -2°; C2-O8-C9-C10 70°     0.71
4          O1-C2-C3-C4 -6°; C2-C3-C4-C5 -172°; O1-C2-O8-C9 -1°; C2-O8-C9-C10 121°   0.73
5          O1-C2-C3-C4 -2°; C2-C3-C4-C5 -172°; O1-C2-O8-C9 0°; C2-O8-C9-C10 -117°   0.76